# Interaction energies, calculated (isolated molecules, molecules kept rigid in the shapes that they have in contact, zero with the same shapes far apart, from a machine-learned potential, ±0.1 kcal/mol)

## C[C@@H](C#N)N=O and ammonia, N, C···N

distance (Å): energy (kcal/mol)
2.81: -3.1
3.01: -4.5
3.21: -4.9
3.41: -4.7
3.61: -4.2
3.91: -3.4
4.21: -2.7
4.71: -1.8
5.21: -1.2
6.21: -0.6
7.21: -0.3
9.21: -0.1

## S=CCC1CC1 and methane, C, S···C

3.77: -0.8
3.97: -1.3
4.17: -1.4
4.37: -1.4
4.57: -1.2
4.87: -1.0
5.17: -0.7
5.67: -0.4
6.17: -0.3
7.17: -0.1
8.17: -0.1
10.17: 0.0

## tetramethylammonium, C[N+](C)(C)C and ethylene, C=C, C···C

3.38: -3.6
3.58: -4.7
3.78: -5.0
3.98: -4.9
4.18: -4.5
4.48: -3.8
4.78: -3.1
5.28: -2.3
5.78: -1.7
6.78: -1.0
7.78: -0.6
9.78: -0.3

## CO[SiH2]F and furan, c1ccoc1, Si···C

3.35: -1.6
3.55: -3.1
3.75: -3.4
3.95: -3.2
4.15: -2.8
4.45: -2.2
4.75: -1.7
5.25: -1.0
5.75: -0.7
6.75: -0.3
7.75: -0.2
9.75: -0.1

## C[SiH2]CCl and acetone, CC(C)=O, Si···O

3.00: -3.6
3.20: -5.2
3.40: -5.6
3.60: -5.4
3.80: -4.8
4.10: -3.9
4.40: -3.0
4.90: -2.0
5.40: -1.3
6.40: -0.7
7.40: -0.4
9.40: -0.2

## N/C=C/C=C=O and ammonia, N, H···N

1.75: -2.1
1.95: -4.5
2.15: -5.0
2.35: -4.7
2.55: -4.1
2.85: -3.2
3.15: -2.4
3.65: -1.6
4.15: -1.0
5.15: -0.5
6.15: -0.3
8.15: -0.1